Proton affinities, calculated (isolated molecules, 298.15 K, ±0.02 eV):

O=C=CC=CO:

ion formed	atom	proton affinity (eV)
O=C=CC=C[OH2+]	O	7.676
OC=CC=C=[OH+]	O	7.274

O=C=CC=COC(F)(F)F:

ion formed	atom	proton affinity (eV)
[OH+]=C=CC=COC(F)(F)F	O	7.058
O=C=CC=C[OH+]C(F)(F)F	O	7.052

O=C=CC=COc1ccccc1:

ion formed	atom	proton affinity (eV)
O=C=CC=C[OH+]c1ccccc1	O	8.014
[OH+]=C=CC=COc1ccccc1	O	7.299

O=C=CC=CS:

ion formed	atom	proton affinity (eV)
O=C=CC=C[SH2+]	S	8.177
[OH+]=C=CC=CS	O	7.053